## Proton affinities (calculated, isolated molecules, 298.15 K, ±0.5 kcal/mol)

### ClC(Cl)Oc1ccccc1

| ion formed | atom | proton affinity (kcal/mol) |
| --- | --- | --- |
| ClC(Cl)[OH+]c1ccccc1 | O | 177.0 |

### ClC(Cl)c1ccncc1

| ion formed | atom | proton affinity (kcal/mol) |
| --- | --- | --- |
| ClC(Cl)c1cc[nH+]cc1 | N | 219.1 |

### FC(F)(F)OC(Cl)Cl

| ion formed | atom | proton affinity (kcal/mol) |
| --- | --- | --- |
| FC(F)(F)[OH+]C(Cl)Cl | O | 152.8 |

### N#Cc1ccc(C(Cl)Cl)cc1

| ion formed | atom | proton affinity (kcal/mol) |
| --- | --- | --- |
| [NH+]#Cc1ccc(C(Cl)Cl)cc1 | N | 191.5 |

### O=CC(Cl)Cl

| ion formed | atom | proton affinity (kcal/mol) |
| --- | --- | --- |
| [OH+]=CC(Cl)Cl | O | 174.4 |

### SC(Cl)Cl

| ion formed | atom | proton affinity (kcal/mol) |
| --- | --- | --- |
| [SH2+]C(Cl)Cl | S | 173.2 |

### C#CC(=C=O)CC=C

| ion formed | atom | proton affinity (kcal/mol) |
| --- | --- | --- |
| C#CC(=C=[OH+])CC=C | O | 163.0 |

### C#CC(=C=O)CCO

| ion formed | atom | proton affinity (kcal/mol) |
| --- | --- | --- |
| C#CC(=C=O)CC[OH2+] | O | 192.3 |